Calculated tautomers (gas phase, 298.15 K, machine-learned potential, ±0.5 kcal/mol)

tautomer A,tautomer B,ΔH (A to B) (kcal/mol),ΔG (A to B) (kcal/mol)
NC(=O)c1nc(C(F)(F)F)co1,N=C(O)c1nc(C(F)(F)F)co1,13.0,13.4